# Reaction thermochemistry, computed (gas phase, 298.15 K, ±3 kJ/mol)

{"reaction": "CC(C)c1ccc2nc(O)[nH]c2c1 + nitric acid (O[N+](=O)[O-]) = CC(C)c1ccc2nc(O)[nH]c2c1[N+](=O)[O-] + water (O)", "reaction_enthalpy_kj_per_mol": -123.8}
{"reaction": "CC(C)c1ccc2nc(O)[nH]c2c1 + chlorine (ClCl) = CC(C)c1ccc2nc(O)[nH]c2c1Cl + hydrogen chloride (Cl)", "reaction_enthalpy_kj_per_mol": -123.9}
{"reaction": "CC(C)c1ccc2nc(O)[nH]c2c1 + nitric acid (O[N+](=O)[O-]) = CC(C)c1cc([N+](=O)[O-])c2nc(O)[nH]c2c1 + water (O)", "reaction_enthalpy_kj_per_mol": -113.4}
{"reaction": "CC(C)c1ccc2nc(O)[nH]c2c1 + chlorine (ClCl) = CC(C)(Cl)c1ccc2nc(O)[nH]c2c1 + hydrogen chloride (Cl)", "reaction_enthalpy_kj_per_mol": -131.5}
{"reaction": "CC(C)c1ccc2nc(O)[nH]c2c1 + chlorine (ClCl) = CC(C)c1cc2[nH]c(O)nc2cc1Cl + hydrogen chloride (Cl)", "reaction_enthalpy_kj_per_mol": -118.5}
{"reaction": "CC(C)c1ccc2nc(O)[nH]c2c1 + methane (C) = propane (CCC) + Cc1ccc2nc(O)[nH]c2c1", "reaction_enthalpy_kj_per_mol": 16.3}
{"reaction": "CC(C)c1ccc2nc(O)[nH]c2c1 + chlorine (ClCl) = CC(CCl)c1ccc2nc(O)[nH]c2c1 + hydrogen chloride (Cl)", "reaction_enthalpy_kj_per_mol": -121.8}